Tautomeric equilibria, computed (gas phase, 298.15 K, ±0.4 kcal/mol)

tautomer A: tautomer B, ΔH (A to B) (kcal/mol), ΔG (A to B) (kcal/mol), B at equilibrium (%)
- C#CCC(C=CO)CCl: C#CCC(CCl)CC=O, -9.1, -9.3, >99